Computed positions (Å), relaxed molecules. Atoms in the order of the SMILES, hydrogens last

# O=C(O)c1cc(O)on1

atom,x (Å),y (Å),z (Å)
O1,2.574,0.040,-1.157
C2,1.932,0.547,-0.282
O3,2.434,1.478,0.539
C4,0.510,0.187,-0.025
C5,-0.289,-0.750,-0.717
C6,-1.469,-0.656,-0.056
O7,-2.623,-1.285,-0.229
O8,-1.407,0.242,0.939
N9,-0.124,0.784,0.954
H10,1.747,1.744,1.165
H11,-0.026,-1.372,-1.549
H12,-3.260,-0.962,0.417

# C=CC/N=C(/COC)OC

N4=C5 Z: C3 and O9 on the same side

atom,x (Å),y (Å),z (Å)
C1,-3.058,-1.102,1.670
C2,-2.168,-0.366,2.329
C3,-0.812,0.015,1.818
N4,-0.567,-0.500,0.483
C5,0.564,-0.256,-0.033
C6,0.870,-0.758,-1.423
O7,1.055,0.291,-2.352
C8,-0.136,1.023,-2.572
O9,1.485,0.498,0.617
C10,2.817,0.556,0.102
H11,-4.018,-1.336,2.108
H12,-2.834,-1.480,0.683
H13,-2.407,0.006,3.320
H14,-0.045,-0.346,2.511
H15,-0.714,1.106,1.823
H16,0.036,-1.400,-1.712
H17,1.789,-1.342,-1.435
H18,0.079,1.742,-3.356
H19,-0.944,0.360,-2.895
H20,-0.457,1.549,-1.672
H21,3.337,1.271,0.728
H22,3.303,-0.416,0.190
H23,2.824,0.888,-0.933

# OC/C(=N\O)OC(F)(F)F

C3=N4 E: O6 and O5 on opposite sides

atom,x (Å),y (Å),z (Å)
O1,0.368,0.944,-2.277
C2,-0.587,0.251,-1.509
C3,-0.103,-0.013,-0.111
N4,0.930,-0.670,0.227
O5,1.567,-1.163,-0.930
O6,-0.906,0.545,0.848
C7,-0.645,0.337,2.173
F8,0.521,0.839,2.542
F9,-0.679,-0.945,2.496
F10,-1.600,0.962,2.836
H11,1.151,0.387,-2.317
H12,-1.475,0.874,-1.457
H13,-0.853,-0.707,-1.962
H14,2.311,-1.643,-0.560

# CS(=O)(=O)/C=C\C(=O)OC[N+](=O)[O-]

C5=C6 Z: S2 and C7 on the same side

atom,x (Å),y (Å),z (Å)
C1,-2.904,0.368,0.599
S2,-1.894,-1.002,1.055
O3,-2.634,-1.849,1.938
O4,-1.296,-1.533,-0.136
C5,-0.606,-0.271,2.023
C6,0.509,0.210,1.479
C7,0.731,0.318,0.010
O8,0.145,1.063,-0.722
O9,1.737,-0.498,-0.382
C10,2.026,-0.442,-1.740
N11,2.857,0.776,-2.067
O12,3.163,0.873,-3.242
O13,3.157,1.538,-1.171
H14,-3.282,0.844,1.499
H15,-3.723,-0.049,0.017
H16,-2.306,1.049,-0.002
H17,-0.769,-0.304,3.090
H18,1.314,0.576,2.102
H19,2.638,-1.299,-1.992
H20,1.139,-0.369,-2.359

# C=CCC1=CCC[C@@H]1c1ccc([N+](=O)[O-])cc1

atom,x (Å),y (Å),z (Å)
C1,1.500,0.386,-2.855
C2,1.860,1.250,-1.908
C3,2.107,0.876,-0.473
C4,1.095,1.506,0.435
C5,1.314,2.434,1.372
C6,0.042,2.910,2.016
C7,-0.975,1.841,1.582
C8,-0.389,1.209,0.301
C9,-0.706,-0.255,0.149
C10,-1.483,-0.716,-0.913
C11,-1.772,-2.067,-1.057
C12,-1.267,-2.954,-0.121
N13,-1.562,-4.383,-0.265
O14,-2.237,-4.731,-1.223
O15,-1.113,-5.142,0.582
C16,-0.488,-2.534,0.948
C17,-0.213,-1.181,1.073
H18,1.376,-0.667,-2.635
H19,1.325,0.706,-3.873
H20,1.968,2.300,-2.154
H21,3.104,1.198,-0.169
H22,2.066,-0.212,-0.381
H23,2.288,2.842,1.605
H24,-0.227,3.900,1.637
H25,0.115,2.996,3.100
H26,-1.978,2.235,1.428
H27,-1.037,1.072,2.352
H28,-0.768,1.726,-0.587
H29,-1.859,-0.010,-1.642
H30,-2.372,-2.437,-1.874
H31,-0.111,-3.259,1.651
H32,0.401,-0.835,1.894

# COC(C=O)(CC(N)=O)OC

atom,x (Å),y (Å),z (Å)
C1,0.454,2.110,0.376
O2,-0.551,1.099,0.274
C3,-0.083,-0.213,0.307
C4,-1.371,-1.034,0.150
O5,-1.414,-2.110,-0.390
C6,0.958,-0.555,-0.753
C7,0.596,-0.079,-2.146
N8,-0.204,-0.913,-2.854
O9,1.014,0.972,-2.599
O10,0.542,-0.536,1.528
C11,-0.259,-0.346,2.689
H12,1.013,2.188,-0.554
H13,1.126,1.898,1.207
H14,-0.078,3.037,0.567
H15,-2.268,-0.563,0.580
H16,1.096,-1.635,-0.732
H17,1.893,-0.078,-0.469
H18,-0.611,-1.724,-2.425
H19,-0.519,-0.610,-3.757
H20,-1.036,-1.108,2.770
H21,0.414,-0.443,3.535
H22,-0.716,0.642,2.696

# O[C@@H](Cl)[C@@H]1CO1

C2 [C@@H]: H8, Cl3, C4 clockwise seen from O1

atom,x (Å),y (Å),z (Å)
O1,-1.510,-0.707,0.461
C2,-1.045,0.324,-0.313
Cl3,-1.787,1.907,0.174
C4,0.451,0.482,-0.213
C5,1.296,-0.700,-0.066
O6,0.974,0.128,1.064
H7,-1.036,-0.656,1.302
H8,-1.370,0.164,-1.335
H9,0.861,1.386,-0.641
H10,2.329,-0.650,-0.379
H11,0.834,-1.678,-0.054

# Cc1ccc(CC(=O)OCP(C)C)cc1

atom,x (Å),y (Å),z (Å)
C1,-1.022,-1.159,-3.812
C2,-1.238,-0.728,-2.390
C3,-1.073,-1.627,-1.336
C4,-1.299,-1.237,-0.020
C5,-1.697,0.063,0.276
C6,-1.864,0.518,1.705
C7,-0.578,1.158,2.172
O8,-0.374,2.344,2.215
O9,0.329,0.216,2.486
C10,1.652,0.683,2.818
P11,2.884,0.539,1.453
C12,2.601,-1.211,0.975
C13,1.978,1.374,0.094
C14,-1.862,0.967,-0.774
C15,-1.635,0.574,-2.087
H16,-1.946,-1.547,-4.243
H17,-0.695,-0.325,-4.429
H18,-0.273,-1.946,-3.874
H19,-0.761,-2.641,-1.546
H20,-1.152,-1.946,0.785
H21,-2.097,-0.329,2.347
H22,-2.649,1.265,1.786
H23,1.984,0.059,3.646
H24,1.597,1.719,3.148
H25,3.192,-1.431,0.086
H26,1.550,-1.407,0.763
H27,2.940,-1.870,1.774
H28,2.582,1.308,-0.811
H29,1.008,0.915,-0.103
H30,1.834,2.425,0.336
H31,-2.156,1.985,-0.557
H32,-1.764,1.291,-2.887